Reaction enthalpies from bond strengths (computed, isolated molecules, 298.15 K, bond dissociation enthalpies in kJ/mol, from a machine-learned potential, ±2 kJ/mol)

NS(=O)(=O)c1cnsc1 + chloromethane, CCl → Cc1nscc1S(N)(=O)=O + hydrogen chloride, Cl
Broken: C-H in NS(=O)(=O)c1cnsc1 470.1, C-Cl in chloromethane, CCl 349.7
Formed: C-C in Cc1nscc1S(N)(=O)=O 446.1, H-Cl in hydrogen chloride, Cl 431.1
ΔH = 819.8 - 877.2 = -57.4 kJ/mol

C=CC(CC(C=C)C(C)(C)C)OC(C)=O + methane, C → C=CC(C)CC(C=C)OC(C)=O + isobutane, CC(C)C
Broken: C-C in C=CC(CC(C=C)C(C)(C)C)OC(C)=O 291.2, C-H in methane, C 438.0
Formed: C-C in C=CC(C)CC(C=C)OC(C)=O 312.6, C-H in isobutane, CC(C)C 404.9
ΔH = 729.2 - 717.5 = 11.7 kJ/mol